Computed geometry (gas phase, Å, at the energy minimum):

28
C12H11F3O2
H 1.52 -1.71 2.11
C -2.06 -0.15 -1.60
H -0.59 -1.61 -2.32
H -0.86 1.47 -2.49
H -1.45 0.26 -3.71
C 1.47 -1.05 1.26
C -2.39 0.64 -0.37
F 3.86 1.47 2.22
O -3.00 0.50 1.90
C 2.28 0.87 0.05
O -2.79 -1.44 0.79
C 3.41 0.21 2.19
H 2.97 1.70 -0.03
C -2.74 -0.24 0.80
C -0.65 -0.64 -1.84
C -1.22 0.47 -2.68
H -3.21 -0.13 2.60
H -2.84 -0.83 -1.92
H 1.26 1.33 -1.77
C 0.41 -0.39 -0.82
H -1.54 1.27 -0.07
F 4.47 -0.58 1.97
C 1.31 0.66 -0.92
H -0.20 -2.07 0.38
H -3.22 1.32 -0.54
C 2.35 0.02 1.14
F 2.96 -0.09 3.41
C 0.50 -1.25 0.28

Structure: O=C(O)C[C@H]1C[C@H]1c1ccc(C(F)(F)F)cc1